Electron affinities of radicals, computed (isolated molecules, 298.15 K, ±0.4 kcal/mol):

radical,anion,electron affinity (kcal/mol)
Cc1cc([O])no1,Cc1cc([O-])no1,59.5